Conformers, calculated (gas phase, atoms numbered as in the SMILES, hydrogens last, ±0.4 kJ/mol):

CCCc1ccc(C)cc1:

{"conformer": "1", "shape": "C1-C2-C3-C4 180°; C2-C3-C4-C5 89°", "relative_energy_kj_per_mol": 0.00}
{"conformer": "2", "shape": "C1-C2-C3-C4 -180°; C2-C3-C4-C5 -93°", "relative_energy_kj_per_mol": 0.02}
{"conformer": "3", "shape": "C1-C2-C3-C4 -64°; C2-C3-C4-C5 -74°", "relative_energy_kj_per_mol": 0.11}

CCCc1ccc(N)cc1:

{"conformer": "1", "shape": "C1-C2-C3-C4 -63°; C2-C3-C4-C5 103°; C6-C7-N8-H20 156°", "relative_energy_kj_per_mol": 0.00}
{"conformer": "2", "shape": "C1-C2-C3-C4 -179°; C2-C3-C4-C5 89°; C6-C7-N8-H20 155°", "relative_energy_kj_per_mol": 0.05}

CN(C)CCCC(F)(F)F:

{"conformer": "1", "shape": "C1-N2-C4-C5 67°; N2-C4-C5-C6 55°; C4-C5-C6-C7 179°; C5-C6-C7-F8 -59°", "relative_energy_kj_per_mol": 0.00}
{"conformer": "2", "shape": "C1-N2-C4-C5 -167°; N2-C4-C5-C6 54°; C4-C5-C6-C7 72°; C5-C6-C7-F8 -66°", "relative_energy_kj_per_mol": 4.05}
{"conformer": "3", "shape": "C1-N2-C4-C5 -170°; N2-C4-C5-C6 174°; C4-C5-C6-C7 180°; C5-C6-C7-F8 -60°", "relative_energy_kj_per_mol": 4.69}
{"conformer": "4", "shape": "C1-N2-C4-C5 -172°; N2-C4-C5-C6 164°; C4-C5-C6-C7 67°; C5-C6-C7-F8 -70°", "relative_energy_kj_per_mol": 8.36}
{"conformer": "5", "shape": "C1-N2-C4-C5 -63°; N2-C4-C5-C6 101°; C4-C5-C6-C7 -178°; C5-C6-C7-F8 -179°", "relative_energy_kj_per_mol": 13.02}

CN(C)CCCC=O:

{"conformer": "1", "shape": "C1-N2-C4-C5 -69°; N2-C4-C5-C6 -53°; C4-C5-C6-C7 -69°; C5-C6-C7-O8 -6°", "relative_energy_kj_per_mol": 0.00}
{"conformer": "2", "shape": "C1-N2-C4-C5 -67°; N2-C4-C5-C6 -55°; C4-C5-C6-C7 -179°; C5-C6-C7-O8 -1°", "relative_energy_kj_per_mol": 1.34}
{"conformer": "3", "shape": "C1-N2-C4-C5 80°; N2-C4-C5-C6 62°; C4-C5-C6-C7 -65°; C5-C6-C7-O8 143°", "relative_energy_kj_per_mol": 2.29}
{"conformer": "4", "shape": "C1-N2-C4-C5 69°; N2-C4-C5-C6 57°; C4-C5-C6-C7 -175°; C5-C6-C7-O8 -120°", "relative_energy_kj_per_mol": 5.19}
{"conformer": "5", "shape": "C1-N2-C4-C5 -172°; N2-C4-C5-C6 172°; C4-C5-C6-C7 178°; C5-C6-C7-O8 -3°", "relative_energy_kj_per_mol": 5.50}

CN(C)CCCCc1ccccc1:

{"conformer": "1", "shape": "C1-N2-C4-C5 174°; N2-C4-C5-C6 -56°; C4-C5-C6-C7 173°; C5-C6-C7-C8 -64°; C6-C7-C8-C9 109°", "relative_energy_kj_per_mol": 0.00}
{"conformer": "2", "shape": "C1-N2-C4-C5 66°; N2-C4-C5-C6 55°; C4-C5-C6-C7 179°; C5-C6-C7-C8 62°; C6-C7-C8-C9 -107°", "relative_energy_kj_per_mol": 0.37}
{"conformer": "3", "shape": "C1-N2-C4-C5 -172°; N2-C4-C5-C6 49°; C4-C5-C6-C7 57°; C5-C6-C7-C8 179°; C6-C7-C8-C9 78°", "relative_energy_kj_per_mol": 1.42}
{"conformer": "4", "shape": "C1-N2-C4-C5 66°; N2-C4-C5-C6 56°; C4-C5-C6-C7 179°; C5-C6-C7-C8 -63°; C6-C7-C8-C9 107°", "relative_energy_kj_per_mol": 1.90}
{"conformer": "5", "shape": "C1-N2-C4-C5 172°; N2-C4-C5-C6 -58°; C4-C5-C6-C7 -178°; C5-C6-C7-C8 178°; C6-C7-C8-C9 86°", "relative_energy_kj_per_mol": 2.80}

CN(C)CCCN(C)C:

{"conformer": "1", "shape": "C1-N2-C4-C5 74°; N2-C4-C5-C6 61°; C4-C5-C6-N7 61°; C5-C6-N7-C8 -163°", "relative_energy_kj_per_mol": 0.00}
{"conformer": "2", "shape": "C1-N2-C4-C5 172°; N2-C4-C5-C6 -55°; C4-C5-C6-N7 177°; C5-C6-N7-C8 -169°", "relative_energy_kj_per_mol": 1.05}
{"conformer": "3", "shape": "C1-N2-C4-C5 -65°; N2-C4-C5-C6 -55°; C4-C5-C6-N7 -167°; C5-C6-N7-C8 -66°", "relative_energy_kj_per_mol": 1.97}
{"conformer": "4", "shape": "C1-N2-C4-C5 -171°; N2-C4-C5-C6 170°; C4-C5-C6-N7 170°; C5-C6-N7-C8 -172°", "relative_energy_kj_per_mol": 2.89}